Enthalpies of homolysis of CC(C)NC(=O)c1ccccc1, computed (isolated molecules, 298.15 K, from a machine-learned potential, ±0.5 kcal/mol)

{"bond": "C-C", "radicals_formed": "[CH3] + C[CH]NC(=O)c1ccccc1", "enthalpy_of_homolysis_kcal_per_mol": 83.4}
{"bond": "C-H", "radicals_formed": "C[C](C)NC(=O)c1ccccc1 + [H]", "enthalpy_of_homolysis_kcal_per_mol": 94.3}
{"bond": "C-N", "radicals_formed": "C[CH]C + [NH]C(=O)c1ccccc1", "enthalpy_of_homolysis_kcal_per_mol": 94.5}
{"bond": "C-N", "radicals_formed": "CC(C)[NH] + O=[C]c1ccccc1", "enthalpy_of_homolysis_kcal_per_mol": 96.8}
{"bond": "C-C", "radicals_formed": "CC(C)N[C]=O + [c]1ccccc1", "enthalpy_of_homolysis_kcal_per_mol": 100.8}
{"bond": "C-H", "radicals_formed": "[CH2]C(C)NC(=O)c1ccccc1 + [H]", "enthalpy_of_homolysis_kcal_per_mol": 102.1}
{"bond": "N-H", "radicals_formed": "CC(C)[N]C(=O)c1ccccc1 + [H]", "enthalpy_of_homolysis_kcal_per_mol": 106.2}
{"bond": "C-H", "radicals_formed": "CC(C)NC(=O)c1[c]cccc1 + [H]", "enthalpy_of_homolysis_kcal_per_mol": 110.6}
{"bond": "C-H", "radicals_formed": "CC(C)NC(=O)c1c[c]ccc1 + [H]", "enthalpy_of_homolysis_kcal_per_mol": 112.7}
{"bond": "C-H", "radicals_formed": "CC(C)NC(=O)c1cc[c]cc1 + [H]", "enthalpy_of_homolysis_kcal_per_mol": 112.8}